**Conformers (calculated, isolated molecules, atoms numbered as in the SMILES, hydrogens last, from a machine-learned potential, ±0.4 kJ/mol)**

**NC(=O)c1cccc(/C(=N/c2ccccn2)Oc2cccnc2)c1**

conformer: shape | energy above the lowest (kJ/mol)
1: H25-N1-C2-O3 -163°; N1-C2-C4-C5 -164°; C7-C8-C9-N10 -171°; C9-N10-C11-C12 -124°; C8-C9-O17-C18 -143° | 0.00
2: H25-N1-C2-O3 8°; N1-C2-C4-C5 167°; C7-C8-C9-N10 -168°; C9-N10-C11-C12 -139°; C8-C9-O17-C18 -151° | 0.69
3: H25-N1-C2-O3 -8°; N1-C2-C4-C5 -163°; C7-C8-C9-N10 10°; C9-N10-C11-C12 -131°; C8-C9-O17-C18 -145° | 1.40
4: H25-N1-C2-O3 -160°; N1-C2-C4-C5 22°; C7-C8-C9-N10 15°; C9-N10-C11-C12 -120°; C8-C9-O17-C18 -145° | 3.21
5: H25-N1-C2-O3 159°; N1-C2-C4-C5 -22°; C7-C8-C9-N10 -173°; C9-N10-C11-C12 -127°; C8-C9-O17-C18 -143° | 4.96

**NC(=O)c1cccc(/C(=N\c2ccccn2)Oc2cccnc2)c1**

1: H25-N1-C2-O3 159°; N1-C2-C4-C5 159°; C7-C8-C9-N10 -149°; C9-N10-C11-C12 -124°; C8-C9-O17-C18 -175° | 0.00
2: H25-N1-C2-O3 7°; N1-C2-C4-C5 160°; C7-C8-C9-N10 -144°; C9-N10-C11-C12 75°; C8-C9-O17-C18 -176° | 1.75
3: H25-N1-C2-O3 7°; N1-C2-C4-C5 169°; C7-C8-C9-N10 143°; C9-N10-C11-C12 -81°; C8-C9-O17-C18 177° | 4.13
4: H25-N1-C2-O3 -9°; N1-C2-C4-C5 21°; C7-C8-C9-N10 -145°; C9-N10-C11-C12 -127°; C8-C9-O17-C18 -175° | 4.81
5: H25-N1-C2-O3 159°; N1-C2-C4-C5 -20°; C7-C8-C9-N10 -37°; C9-N10-C11-C12 131°; C8-C9-O17-C18 171° | 6.82

**NC(=O)c1cccc(C(=O)c2cccnn2)c1C=O**

1: H20-N1-C2-O3 8°; N1-C2-C4-C5 -39°; C7-C8-C9-O10 -51°; C8-C9-C11-C12 169°; C8-C17-C18-O19 -23° | 0.00
2: H20-N1-C2-O3 7°; N1-C2-C4-C5 125°; C7-C8-C9-O10 52°; C8-C9-C11-C12 -173°; C8-C17-C18-O19 4° | 5.24
3: H20-N1-C2-O3 -7°; N1-C2-C4-C5 41°; C7-C8-C9-O10 -60°; C8-C9-C11-C12 171°; C8-C17-C18-O19 -8° | 5.34

**NC(=O)c1cccc([C@H](CC(F)(F)F)c2ncsn2)c1B(O)O**

1: H24-N1-C2-O3 -168°; N1-C2-C4-C5 4°; C7-C8-C9-C10 -106°; C8-C9-C10-C11 65°; C9-C10-C11-F12 -70° | 0.00
2: H24-N1-C2-O3 -1°; N1-C2-C4-C5 0°; C7-C8-C9-C10 -108°; C8-C9-C10-C11 65°; C9-C10-C11-F12 50° | 10.14
3: H24-N1-C2-O3 7°; N1-C2-C4-C5 145°; C7-C8-C9-C10 -105°; C8-C9-C10-C11 62°; C9-C10-C11-F12 49° | 13.31
4: H24-N1-C2-O3 6°; N1-C2-C4-C5 -2°; C7-C8-C9-C10 62°; C8-C9-C10-C11 73°; C9-C10-C11-F12 61° | 20.92

**NC(=O)c1cccc([C@H](CNC=O)c2cc3c(cc2S)CCC3)n1**

1: H25-N1-C2-O3 -173°; N1-C2-C4-C5 -179°; C7-C8-C9-C10 -163°; C8-C9-C10-N11 65°; C9-C10-N11-C12 80° | 0.00
2: H25-N1-C2-O3 3°; N1-C2-C4-C5 178°; C7-C8-C9-C10 -151°; C8-C9-C10-N11 174°; C9-C10-N11-C12 -78° | 11.95
3: H25-N1-C2-O3 178°; N1-C2-C4-C5 -180°; C7-C8-C9-C10 30°; C8-C9-C10-N11 64°; C9-C10-N11-C12 79° | 13.62
4: H25-N1-C2-O3 178°; N1-C2-C4-C5 180°; C7-C8-C9-C10 173°; C8-C9-C10-N11 -170°; C9-C10-N11-C12 -64° | 14.77
5: H25-N1-C2-O3 179°; N1-C2-C4-C5 -180°; C7-C8-C9-C10 77°; C8-C9-C10-N11 59°; C9-C10-N11-C12 74° | 17.26

**NC(=O)c1cccc(C(F)F)c1**

1: H13-N1-C2-O3 -161°; N1-C2-C4-C5 -159°; C7-C8-C9-F10 154° | 0.00
2: H13-N1-C2-O3 159°; N1-C2-C4-C5 -22°; C7-C8-C9-F10 23° | 1.55